**Proton affinities (calculated, isolated molecules, 298.15 K, ±2 kJ/mol)**

CN(C)c1cnc(C2CC2)nc1:

| ion formed | atom | proton affinity (kJ/mol) |
| --- | --- | --- |
| CN(C)c1cnc(C2CC2)[nH+]c1 | N | 965.0 |
| C[NH+](C)c1cnc(C2CC2)nc1 | N | 910.2 |

CN(C)c1cnc(C=O)nc1:

| ion formed | atom | proton affinity (kJ/mol) |
| --- | --- | --- |
| CN(C)c1cnc(C=O)[nH+]c1 | N | 941.2 |
| CN(C)c1cnc(C=[OH+])nc1 | O | 911.4 |
| C[NH+](C)c1cnc(C=O)nc1 | N | 863.7 |

CN(C)c1cnc(CO)nc1:

| ion formed | atom | proton affinity (kJ/mol) |
| --- | --- | --- |
| CN(C)c1cnc(CO)[nH+]c1 | N | 963.2 |
| C[NH+](C)c1cnc(CO)nc1 | N | 883.1 |

CN(C)c1cnc(Cc2ccccc2)nc1:

| ion formed | atom | proton affinity (kJ/mol) |
| --- | --- | --- |
| CN(C)c1cnc(Cc2ccccc2)[nH+]c1 | N | 976.8 |
| C[NH+](C)c1cnc(Cc2ccccc2)nc1 | N | 904.4 |